Enthalpies of homolysis of NC(O)C=CC(=O)Cc1ccccc1 (computed, isolated molecules, 298.15 K, some bonds left out, ±2 kJ/mol):

bond,radicals formed,enthalpy of homolysis (kJ/mol)
C-N,amino radical ([NH2]) + O=C(C=C[CH]O)Cc1ccccc1,290
C-C,NC(O)C=C[C]=O + benzyl radical ([CH2]c1ccccc1),304
C-O,N[CH]C=CC(=O)Cc1ccccc1 + hydroxyl radical ([OH]),309
C-H,NC(O)C=CC(=O)[CH]c1ccccc1 + hydrogen atom ([H]),347
C-C,[CH2]C(=O)C=CC(N)O + phenyl radical ([c]1ccccc1),404
C-C,[CH]=CC(N)O + O=[C]Cc1ccccc1,409
C-C,N[CH]O + [CH]=CC(=O)Cc1ccccc1,410
N-H,[NH]C(O)C=CC(=O)Cc1ccccc1 + hydrogen atom ([H]),429
O-H,NC([O])C=CC(=O)Cc1ccccc1 + hydrogen atom ([H]),451
C-H,NC(O)[C]=CC(=O)Cc1ccccc1 + hydrogen atom ([H]),452
C-H,NC(O)C=[C]C(=O)Cc1ccccc1 + hydrogen atom ([H]),456
C-H,NC(O)C=CC(=O)Cc1[c]cccc1 + hydrogen atom ([H]),471
C-H,NC(O)C=CC(=O)Cc1c[c]ccc1 + hydrogen atom ([H]),472
C-H,NC(O)C=CC(=O)Cc1cc[c]cc1 + hydrogen atom ([H]),473